**Calculated reaction energies (isolated molecules, 298.15 K, machine-learned potential, ±3 kJ/mol)**

| reaction | type | heat of reaction (kJ/mol) | Gibbs energy of reaction (kJ/mol) |
| --- | --- | --- | --- |
| CC(=O)NCN=CCF + water, O -> acetic acid, CC(=O)O + NCN=CCF | hydrolysis of the C(=O)-N bond | 18 | 12 |